## Calculated bond strengths (isolated molecules, 298.15 K, some bonds left out, ±2 kJ/mol)

### COOC(=O)Cc1ccccc1

bond: radicals formed, bond dissociation enthalpy (kJ/mol)
C-O: methyl radical ([CH3]) + [O]OC(=O)Cc1ccccc1, 314
O-O: methoxy radical (C[O]) + [O]C(=O)Cc1ccccc1, 154
C-O: CO[O] + O=[C]Cc1ccccc1, 326
C-C: [CH2]C(=O)OOC + phenyl radical ([c]1ccccc1), 414
C-H: COOC(=O)[CH]c1ccccc1 + hydrogen atom ([H]), 355
C-H: COOC(=O)Cc1[c]cccc1 + hydrogen atom ([H]), 473
C-H: COOC(=O)Cc1c[c]ccc1 + hydrogen atom ([H]), 472
C-H: COOC(=O)Cc1cc[c]cc1 + hydrogen atom ([H]), 473

### N#CCc1cccc(CC(N)(c2ccccc2)N(O)CCO)c1

C-C: [C]#N + [CH2]c1cccc(CC(N)(c2ccccc2)N(O)CCO)c1, 471
C-C: [CH2]C#N + NC(Cc1c[c]ccc1)(c1ccccc1)N(O)CCO, 406
C-C: N#CCc1c[c]ccc1 + [CH2]C(N)(c1ccccc1)N(O)CCO, 441
C-C: [CH2]c1cccc(CC#N)c1 + N[C](c1ccccc1)N(O)CCO, 262
C-N: N#CCc1cccc(C[C](c2ccccc2)N(O)CCO)c1 + amino radical ([NH2]), 335
C-C: N#CCc1cccc(C[C](N)N(O)CCO)c1 + phenyl radical ([c]1ccccc1), 411
C-N: N#CCc1cccc(C[C](N)c2ccccc2)c1 + OCC[N]O, 228
N-O: N#CCc1cccc(CC(N)([N]CCO)c2ccccc2)c1 + hydroxyl radical ([OH]), 264
C-N: N#CCc1cccc(CC(N)([N]O)c2ccccc2)c1 + [CH2]CO, 289
C-C: [CH2]N(O)C(N)(Cc1cccc(CC#N)c1)c1ccccc1 + [CH2]O, 346
C-O: [CH2]CN(O)C(N)(Cc1cccc(CC#N)c1)c1ccccc1 + hydroxyl radical ([OH]), 396
C-H: N#C[CH]c1cccc(CC(N)(c2ccccc2)N(O)CCO)c1 + hydrogen atom ([H]), 351
C-H: N#CCc1[c]ccc(CC(N)(c2ccccc2)N(O)CCO)c1 + hydrogen atom ([H]), 473
C-H: N#CCc1c[c]cc(CC(N)(c2ccccc2)N(O)CCO)c1 + hydrogen atom ([H]), 473
C-H: N#CCc1cc[c]c(CC(N)(c2ccccc2)N(O)CCO)c1 + hydrogen atom ([H]), 475
C-H: N#CCc1cccc([CH]C(N)(c2ccccc2)N(O)CCO)c1 + hydrogen atom ([H]), 388
N-H: N#CCc1cccc(CC([NH])(c2ccccc2)N(O)CCO)c1 + hydrogen atom ([H]), 426
C-H: N#CCc1cccc(CC(N)(c2[c]cccc2)N(O)CCO)c1 + hydrogen atom ([H]), 472
C-H: N#CCc1cccc(CC(N)(c2c[c]ccc2)N(O)CCO)c1 + hydrogen atom ([H]), 470
C-H: N#CCc1cccc(CC(N)(c2cc[c]cc2)N(O)CCO)c1 + hydrogen atom ([H]), 471
O-H: N#CCc1cccc(CC(N)(c2ccccc2)N([O])CCO)c1 + hydrogen atom ([H]), 304
C-H: N#CCc1cccc(CC(N)(c2ccccc2)N(O)[CH]CO)c1 + hydrogen atom ([H]), 385
C-H: N#CCc1cccc(CC(N)(c2ccccc2)N(O)C[CH]O)c1 + hydrogen atom ([H]), 400
C-H: N#CCc1[c]c(CC(N)(c2ccccc2)N(O)CCO)ccc1 + hydrogen atom ([H]), 467

### COC(=O)CNS(=O)(=O)CO

C-O: methyl radical ([CH3]) + [O]C(=O)CNS(=O)(=O)CO, 390
C-O: methoxy radical (C[O]) + O=[C]CNS(=O)(=O)CO, 433
C-C: CO[C]=O + [CH2]NS(=O)(=O)CO, 376
C-N: [CH2]C(=O)OC + [NH]S(=O)(=O)CO, 366
N-S: COC(=O)C[NH] + O=[S](=O)CO, 317
C-S: COC(=O)CN[S](=O)=O + [CH2]O, 303
C-O: [CH2]S(=O)(=O)NCC(=O)OC + hydroxyl radical ([OH]), 407
C-H: [CH2]OC(=O)CNS(=O)(=O)CO + hydrogen atom ([H]), 421
C-H: COC(=O)[CH]NS(=O)(=O)CO + hydrogen atom ([H]), 367
N-H: COC(=O)C[N]S(=O)(=O)CO + hydrogen atom ([H]), 451
C-H: COC(=O)CNS(=O)(=O)[CH]O + hydrogen atom ([H]), 402
O-H: COC(=O)CNS(=O)(=O)C[O] + hydrogen atom ([H]), 457

### CSC1C=CC=C1

C-S: methyl radical ([CH3]) + [S]C1C=CC=C1, 309
C-S: C[S] + [CH]1C=CC=C1, 230
C-H: [CH2]SC1C=CC=C1 + hydrogen atom ([H]), 395
C-H: CS[C]1C=CC=C1 + hydrogen atom ([H]), 308
C-H: CSC1[C]=CC=C1 + hydrogen atom ([H]), 490
C-H: CSC1C=[C]C=C1 + hydrogen atom ([H]), 482

### CC(=O)C1CCCC(C2CC2)O1

C-C: methyl radical ([CH3]) + O=[C]C1CCCC(C2CC2)O1, 358
C-C: acetyl radical (C[C]=O) + [CH]1CCCC(C2CC2)O1, 337
C-C: CC(=O)C1CCC[CH]O1 + [CH]1CC1, 409
C-H: [CH2]C(=O)C1CCCC(C2CC2)O1 + hydrogen atom ([H]), 400
C-H: CC(=O)C1[CH]CCC(C2CC2)O1 + hydrogen atom ([H]), 420
C-H: CC(=O)C1C[CH]CC(C2CC2)O1 + hydrogen atom ([H]), 415
C-H: CC(=O)C1CC[CH]C(C2CC2)O1 + hydrogen atom ([H]), 421
C-H: CC(=O)C1CCC[C](C2CC2)O1 + hydrogen atom ([H]), 393
C-H: CC(=O)C1CCCC([C]2CC2)O1 + hydrogen atom ([H]), 451
C-H: CC(=O)C1CCCC(C2[CH]C2)O1 + hydrogen atom ([H]), 456

### CC(=O)NCSC(=O)COC(C)=O

C-C: methyl radical ([CH3]) + CC(=O)OCC(=O)SCN[C]=O, 377
C-N: acetyl radical (C[C]=O) + CC(=O)OCC(=O)SC[NH], 412
C-N: CC([NH])=O + [CH2]SC(=O)COC(C)=O, 386
C-S: [CH2]NC(C)=O + CC(=O)OCC(=O)[S], 309
C-S: CC(=O)NC[S] + CC(=O)OC[C]=O, 329
C-C: CC(=O)NCS[C]=O + [CH2]OC(C)=O, 345
C-O: [CH2]C(=O)SCNC(C)=O + CC([O])=O, 343
C-O: CC(=O)NCSC(=O)C[O] + acetyl radical (C[C]=O), 421
C-C: CC(=O)NCSC(=O)CO[C]=O + methyl radical ([CH3]), 406
C-H: [CH2]C(=O)NCSC(=O)COC(C)=O + hydrogen atom ([H]), 412
N-H: CC(=O)[N]CSC(=O)COC(C)=O + hydrogen atom ([H]), 460
C-H: CC(=O)N[CH]SC(=O)COC(C)=O + hydrogen atom ([H]), 399
C-H: CC(=O)NCSC(=O)[CH]OC(C)=O + hydrogen atom ([H]), 383
C-H: [CH2]C(=O)OCC(=O)SCNC(C)=O + hydrogen atom ([H]), 414

### CCCC(=O)CC(C)=O

C-C: methyl radical ([CH3]) + [CH2]CC(=O)CC(C)=O, 375
C-C: ethyl radical ([CH2]C) + [CH2]C(=O)CC(C)=O, 350
C-C: [CH2]CC + CC(=O)C[C]=O, 356
C-C: CCC[C]=O + [CH2]C(C)=O, 325
C-C: [CH2]C(=O)CCC + acetyl radical (C[C]=O), 325
C-C: CCCC(=O)C[C]=O + methyl radical ([CH3]), 358
C-H: [CH2]CCC(=O)CC(C)=O + hydrogen atom ([H]), 426
C-H: C[CH]CC(=O)CC(C)=O + hydrogen atom ([H]), 415
C-H: CC[CH]C(=O)CC(C)=O + hydrogen atom ([H]), 384
C-H: CCCC(=O)[CH]C(C)=O + hydrogen atom ([H]), 385
C-H: [CH2]C(=O)CC(=O)CCC + hydrogen atom ([H]), 404

### COC1CCN(c2ccccc2)C(=O)C1

C-O: methyl radical ([CH3]) + [O]C1CCN(c2ccccc2)C(=O)C1, 355
C-O: methoxy radical (C[O]) + O=C1C[CH]CCN1c1ccccc1, 358
C-N: COC1CC[N]C(=O)C1 + phenyl radical ([c]1ccccc1), 435
C-H: [CH2]OC1CCN(c2ccccc2)C(=O)C1 + hydrogen atom ([H]), 403
C-H: CO[C]1CCN(c2ccccc2)C(=O)C1 + hydrogen atom ([H]), 399
C-H: COC1[CH]CN(c2ccccc2)C(=O)C1 + hydrogen atom ([H]), 424
C-H: COC1C[CH]N(c2ccccc2)C(=O)C1 + hydrogen atom ([H]), 383
C-H: COC1CCN(c2[c]cccc2)C(=O)C1 + hydrogen atom ([H]), 469
C-H: COC1CCN(c2c[c]ccc2)C(=O)C1 + hydrogen atom ([H]), 471
C-H: COC1CCN(c2cc[c]cc2)C(=O)C1 + hydrogen atom ([H]), 473
C-H: COC1[CH]C(=O)N(c2ccccc2)CC1 + hydrogen atom ([H]), 396